# Calculated bonds broken and formed (gas phase, 298.15 K, bond dissociation enthalpies in kJ/mol, ±2 kJ/mol)

CC(C)(C)CC(=O)OCC(=O)O + CCl -> COCC(=O)O + CC(C)(C)CC(=O)Cl
Broken: O-C in CC(C)(C)CC(=O)OCC(=O)O 423.4, C-Cl in CCl 349.7
Formed: O-C in COCC(=O)O 354.2, C-Cl in CC(C)(C)CC(=O)Cl 351.8
ΔH = 773.1 - 706.0 = 67.1 kJ/mol